## Bond lengths and angles, calculated (isolated molecules, atoms numbered as in the SMILES, hydrogens last)

### NC(=O)C/C=N\CC(N)=O

bond: length (Å)
N1-C2: 1.351
C2=O3: 1.216
C2-C4: 1.526
C4-C5: 1.505
C5=N6: 1.274
N6-C7: 1.460
C7-C8: 1.519
C8-N9: 1.350
C8=O10: 1.222

angle: value (degrees)
N1-C2-O3: 124.1
N1-C2-C4: 114.5
O3-C2-C4: 121.4
C2-C4-C5: 108.4
C4-C5-N6: 129.7
C5-N6-C7: 119.3
N6-C7-C8: 108.1
C7-C8-N9: 115.4
C7-C8-O10: 121.9
N9-C8-O10: 122.6

### NC(=O)C/C=N\CCO

bond: length (Å)
N1-C2: 1.355
C2=O3: 1.215
C2-C4: 1.526
C4-C5: 1.507
C5=N6: 1.272
N6-C7: 1.449
C7-C8: 1.518
C8-O9: 1.424

angle: value (degrees)
N1-C2-O3: 123.2
N1-C2-C4: 115.0
O3-C2-C4: 121.8
C2-C4-C5: 111.8
C4-C5-N6: 130.1
C5-N6-C7: 121.2
N6-C7-C8: 107.8
C7-C8-O9: 110.8